## Reaction enthalpies from bond strengths, computed (isolated molecules, 298.15 K, bond dissociation enthalpies in kJ/mol, machine-learned potential, ±2 kJ/mol)

CC(=O)Nc1cc(OC(C)=O)[nH]n1 + S → CC(=O)OS + CC(=O)Nc1cc[nH]n1; broken O-C in CC(=O)Nc1cc(OC(C)=O)[nH]n1 443, S-H in S 380; formed O-S in CC(=O)OS 255, C-H in CC(=O)Nc1cc[nH]n1 500; ΔH 823 - 755 = 68 kJ/mol